Tautomeric equilibria (calculated, gas phase, 298.15 K, ±0.009 to 0.04 eV):

tautomer A: tautomer B; ΔH (A to B) (eV); ΔG (A to B) (eV)
COC(O)=CC#CCCO: COC(=O)CC#CCCO; -0.876; -0.875
C=C(O)ON1CCN(C(C)(C)C)CC1: CC(=O)ON1CCN(C(C)(C)C)CC1; -0.956; -0.992
CC(C)(OC(=O)c1nnns1)C(Sc1ccccc1)C(=N)O: CC(C)(OC(=O)c1nnns1)C(Sc1ccccc1)C(N)=O; -0.564; -0.565
CC(C)(OC(=O)c1nnns1)C(Sc1ccccc1)=C(N)O: CC(C)(OC(=O)c1nnns1)C(Sc1ccccc1)C(N)=O; -0.770; -0.770
CSC1CCC(O)=C(C=O)C1: CSC1CCC(=O)C(C=O)C1; 0.180; 0.146
CSC1CCC(=O)C(=CO)C1: CSC1CCC(=O)C(C=O)C1; 0.139; 0.110
CSC1CC=C(O)C(=CO)C1: CSC1CCC(=O)C(C=O)C1; -0.443; -0.461
CSC1CC=C(O)C(C=O)C1: CSC1CCC(=O)C(C=O)C1; -0.349; -0.347
N#CC=C(O)OCC(F)(F)F: N#CCC(=O)OCC(F)(F)F; -0.748; -0.774
O=CC=S: O=C=CS; -0.125; -0.132
OC=C=S: O=C=CS; -0.819; -0.818
OC#CS: O=C=CS; -1.361; -1.344
C=CC=C(O)CC=NC(C)=O: C=CCC(=O)C=CNC(C)=O; -0.860; -0.871
C=C(O)N=CC=C(O)C=CC: C=CCC(=O)C=CNC(C)=O; -1.077; -1.134
C=CC=C(O)C=CN=C(C)O: C=CCC(=O)C=CNC(C)=O; -0.852; -0.883
CC=CC(O)=CC=NC(C)=O: C=CCC(=O)C=CNC(C)=O; -0.316; -0.331
NCC1C(O)=NC(O)=C1C=O: NCC1C(=O)NC(=O)C1C=O; -0.946; -0.984
NCC1=C(O)N=C(O)C1=CO: NCC1C(=O)NC(=O)C1C=O; -1.213; -1.263
NCC1C(=O)N=C(O)C1C=O: NCC1C(=O)NC(=O)C1C=O; -0.780; -0.813
NCC1C(O)=NC(=O)C1C=O: NCC1C(=O)NC(=O)C1C=O; -0.641; -0.675
C=C(O)C(C)C#N: CC(=O)C(C)C#N; -0.478; -0.508
CC(O)=C(C)C#N: CC(=O)C(C)C#N; -0.164; -0.162
FC(F)(F)NC(S)=Nc1ccc(Cl)cc1: FC(F)(F)NC(=S)Nc1ccc(Cl)cc1; -0.282; -0.250
FC(F)(F)N=C(S)Nc1ccc(Cl)cc1: FC(F)(F)NC(=S)Nc1ccc(Cl)cc1; -0.214; -0.199
CC(O)=CNS(=O)(=O)c1cccc(C=O)c1: CC(=O)CNS(=O)(=O)c1cccc(C=O)c1; -0.286; -0.318
C=C(O)CNS(=O)(=O)c1cccc(C=O)c1: CC(=O)CNS(=O)(=O)c1cccc(C=O)c1; -0.523; -0.560
NN1CCC(Cc2ccccc2)C=C1O: NN1CCC(Cc2ccccc2)CC1=O; -0.943; -1.006